Calculated isomers (gas phase, 298.15 K):

**C7H13NO2 (±0.8 kJ/mol)**

isomer            ΔH relative to the lowest isomer listed (kJ/mol)
COC/C=C/N(C)CC=O  0
COC/C=C\N(C)CC=O  14

**C6H9NO3 (±0.8 kJ/mol)**

isomer               ΔH relative to the lowest isomer listed (kJ/mol)
CC(=O)/C=C/C(=O)OCN  0
CC(=O)/C=C\C(=O)OCN  15

**C7H13NO4 (±0.9 kJ/mol)**

isomer                                ΔH relative to the lowest isomer listed (kJ/mol)
NC(=O)[C@@H]1CO[C@@H](O)[C@@H](CO)C1  0
NC(=O)[C@@H]1CO[C@H](O)[C@H](CO)C1    4
NC(=O)[C@@H]1CO[C@@H](O)[C@H](CO)C1   4
NC(=O)[C@@H]1CO[C@H](O)[C@@H](CO)C1   5

**C11H23NO2S2 (±1.1 kJ/mol)**

isomer                                    ΔH relative to the lowest isomer listed (kJ/mol)
C[C@@H](N1CCCS[C@@H]1S(C)(=O)=O)C(C)(C)C  0
C[C@@H](N1CCCS[C@H]1S(C)(=O)=O)C(C)(C)C   12

**C20H21NO3 (±1.4 kJ/mol)**

isomer                                 ΔH relative to the lowest isomer listed (kJ/mol)
C=CCOc1cccc(CN)c1/C=C/c1ccccc1C(=O)OC  0
C=CCOc1cccc(CN)c1/C=C\c1ccccc1C(=O)OC  0

**C8H8ClNO3 (±2 kJ/mol)**

isomer                              ΔH relative to the lowest isomer listed (kJ/mol)
O=C(CCCl)O/N=C\c1ccco1              0
O=[N+]([O-])c1ccc([C@@H](O)CCl)cc1  57

**C8H9N3OS (±2 kJ/mol)**

isomer                  ΔH relative to the lowest isomer listed (kJ/mol)
NC(=O)c1cnc2c(n1)CCCS2  0
Nc1ccc(NC(=S)NC=O)cc1   12

**C11H20N2O2S2 (±3 kJ/mol)**

isomer                                            ΔH relative to the lowest isomer listed (kJ/mol)
CC(=O)[C@@]12CC[C@@H](SCS)[C@]1(O)C[C@@H](NN)C2   0
C[C@@]1(NS(=O)(=O)[C@@H]2[C@H]3CCN[C@H]32)CCCCS1  11
CS(=O)(=O)[C@@H]1CS[C@@H](/N=N/C2CCCCC2)C1        21